Conformers (calculated, gas phase, atoms numbered as in the SMILES, hydrogens last, from a machine-learned potential, ±0.4 kJ/mol):

N[C@H](CCCO)[C@H]1CO1

| conformer | shape | ΔE (kJ/mol) |
| --- | --- | --- |
| 1 | H10-N1-C2-C3 -171°; N1-C2-C3-C4 74°; C2-C3-C4-C5 -73°; C3-C4-C5-O6 76°; C4-C5-O6-H19 -62°; hydrogen bond O6-H···N1 1.87 Å | 0.0 |
| 2 | H10-N1-C2-C3 174°; N1-C2-C3-C4 173°; C2-C3-C4-C5 -180°; C3-C4-C5-O6 -65°; C4-C5-O6-H19 177° | 11.8 |
| 3 | H10-N1-C2-C3 178°; N1-C2-C3-C4 60°; C2-C3-C4-C5 57°; C3-C4-C5-O6 57°; C4-C5-O6-H19 179° | 12.1 |
| 4 | H10-N1-C2-C3 -63°; N1-C2-C3-C4 176°; C2-C3-C4-C5 -177°; C3-C4-C5-O6 -66°; C4-C5-O6-H19 67° | 12.9 |
| 5 | H10-N1-C2-C3 176°; N1-C2-C3-C4 175°; C2-C3-C4-C5 -177°; C3-C4-C5-O6 -180°; C4-C5-O6-H19 -179° | 13.2 |

N[C@H](CO)[C@H]1CC[C@@](CCO)(C(F)F)[C@@H]1CCCc1cccnc1

| conformer | shape | ΔE (kJ/mol) |
| --- | --- | --- |
| 1 | H25-N1-C2-C3 -154°; N1-C2-C3-O4 55°; C2-C3-O4-H30 70°; N1-C2-C5-C6 172°; C7-C8-C9-C10 58°; hydrogen bond N1-H···O4 2.24 Å | 0.0 |
| 2 | H25-N1-C2-C3 -163°; N1-C2-C3-O4 57°; C2-C3-O4-H30 -41°; N1-C2-C5-C6 -56°; C7-C8-C9-C10 52°; hydrogen bond O4-H···N1 2.20 Å | 2.7 |
| 3 | H25-N1-C2-C3 77°; N1-C2-C3-O4 60°; C2-C3-O4-H30 -44°; N1-C2-C5-C6 66°; C7-C8-C9-C10 63°; hydrogen bond O4-H···N1 2.24 Å | 4.6 |
| 4 | H25-N1-C2-C3 -65°; N1-C2-C3-O4 -65°; C2-C3-O4-H30 173°; N1-C2-C5-C6 174°; C7-C8-C9-C10 72° | 9.1 |
| 5 | H25-N1-C2-C3 -50°; N1-C2-C3-O4 63°; C2-C3-O4-H30 -171°; N1-C2-C5-C6 -174°; C7-C8-C9-C10 63° | 11.9 |

N[C@H](CO)[C@@H]1CC[C@](CCO)(C(F)F)[C@H]1CCCc1cccnc1

| conformer | shape | ΔE (kJ/mol) |
| --- | --- | --- |
| 1 | H25-N1-C2-C3 77°; N1-C2-C3-O4 55°; C2-C3-O4-H30 -40°; N1-C2-C5-C6 -63°; C7-C8-C9-C10 -47°; hydrogen bond O4-H···N1 2.16 Å | 0.0 |
| 2 | H25-N1-C2-C3 -73°; N1-C2-C3-O4 174°; C2-C3-O4-H30 -76°; N1-C2-C5-C6 53°; C7-C8-C9-C10 -177° | 2.8 |
| 3 | H25-N1-C2-C3 -65°; N1-C2-C3-O4 -59°; C2-C3-O4-H30 -84°; N1-C2-C5-C6 176°; C7-C8-C9-C10 -77° | 4.7 |
| 4 | H25-N1-C2-C3 77°; N1-C2-C3-O4 55°; C2-C3-O4-H30 -40°; N1-C2-C5-C6 -55°; C7-C8-C9-C10 -60°; hydrogen bond O4-H···N1 2.18 Å | 5.0 |
| 5 | H25-N1-C2-C3 -52°; N1-C2-C3-O4 55°; C2-C3-O4-H30 72°; N1-C2-C5-C6 57°; C7-C8-C9-C10 -41° | 6.3 |

N[C@H](CO)[C@@H]1CC[C@](CCO)(C(F)F)[C@@H]1CCCc1cccnc1

| conformer | shape | ΔE (kJ/mol) |
| --- | --- | --- |
| 1 | H25-N1-C2-C3 -179°; N1-C2-C3-O4 -63°; C2-C3-O4-H30 45°; N1-C2-C5-C6 -44°; C7-C8-C9-C10 165° | 0.0 |
| 2 | H25-N1-C2-C3 -53°; N1-C2-C3-O4 68°; C2-C3-O4-H30 -175°; N1-C2-C5-C6 -53°; C7-C8-C9-C10 161° | 0.8 |
| 3 | H25-N1-C2-C3 72°; N1-C2-C3-O4 170°; C2-C3-O4-H30 -177°; N1-C2-C5-C6 32°; C7-C8-C9-C10 49° | 1.9 |
| 4 | H25-N1-C2-C3 -168°; N1-C2-C3-O4 54°; C2-C3-O4-H30 -39°; N1-C2-C5-C6 -78°; C7-C8-C9-C10 62°; hydrogen bond O4-H···N1 2.11 Å | 2.4 |
| 5 | H25-N1-C2-C3 -48°; N1-C2-C3-O4 -66°; C2-C3-O4-H30 71°; N1-C2-C5-C6 -42°; C7-C8-C9-C10 -71° | 6.5 |

CO[C@H]1C[C@]1(C[Si](C)(C)C)NCc1ccc(N)cn1

| conformer | shape | ΔE (kJ/mol) |
| --- | --- | --- |
| 1 | C1-O2-C3-C4 -157°; C4-C5-C6-Si7 -75°; C5-C6-Si7-C8 -168°; C4-C5-N11-C12 -168°; C5-N11-C12-C13 66° | 0.0 |
| 2 | C1-O2-C3-C4 80°; C4-C5-C6-Si7 161°; C5-C6-Si7-C8 83°; C4-C5-N11-C12 74°; C5-N11-C12-C13 -167° | 1.1 |
| 3 | C1-O2-C3-C4 80°; C4-C5-C6-Si7 161°; C5-C6-Si7-C8 -160°; C4-C5-N11-C12 74°; C5-N11-C12-C13 -169° | 1.3 |
| 4 | C1-O2-C3-C4 -158°; C4-C5-C6-Si7 -86°; C5-C6-Si7-C8 -81°; C4-C5-N11-C12 -157°; C5-N11-C12-C13 -174° | 1.8 |
| 5 | C1-O2-C3-C4 80°; C4-C5-C6-Si7 -69°; C5-C6-Si7-C8 92°; C4-C5-N11-C12 -149°; C5-N11-C12-C13 -81° | 3.2 |

CO[C@H]1C[C@@]1(C[Si](C)(C)C)NCc1ccc(N)cn1

| conformer | shape | ΔE (kJ/mol) |
| --- | --- | --- |
| 1 | C1-O2-C3-C4 78°; C4-C5-C6-Si7 -158°; C5-C6-Si7-C8 42°; C4-C5-N11-C12 -77°; C5-N11-C12-C13 65° | 0.0 |
| 2 | C1-O2-C3-C4 80°; C4-C5-C6-Si7 91°; C5-C6-Si7-C8 -161°; C4-C5-N11-C12 147°; C5-N11-C12-C13 -175° | 2.7 |
| 3 | C1-O2-C3-C4 -158°; C4-C5-C6-Si7 -155°; C5-C6-Si7-C8 62°; C4-C5-N11-C12 -73°; C5-N11-C12-C13 173°; hydrogen bond N11-H···O2 2.27 Å | 5.4 |
| 4 | C1-O2-C3-C4 -161°; C4-C5-C6-Si7 -168°; C5-C6-Si7-C8 43°; C4-C5-N11-C12 -71°; C5-N11-C12-C13 172°; hydrogen bond N11-H···O2 2.27 Å | 5.9 |
| 5 | C1-O2-C3-C4 -157°; C4-C5-C6-Si7 -59°; C5-C6-Si7-C8 173°; C4-C5-N11-C12 -83°; C5-N11-C12-C13 62° | 12.2 |